A distorted molecule, computed positions (Å), displacements from the relaxed shape (Å), forces (eV/Å, ±0.009) and work on the way back, half of force times distance (eV). Atoms in the order of the SMILES, hydrogens last

## [N-]=[N+]=NC(=O)[C@H]1CCC[C@@H]1C(=O)O

{"atoms": ["N", "N", "N", "C", "O", "C", "C", "C", "C", "C", "C", "O", "O", "H", "H", "H", "H", "H", "H", "H", "H", "H"],
 "positions": [[-0.86, 1.427, -4.664], [-0.429, 1.479, -3.625], [-0.006, 1.563, -2.529], [-0.178, 0.327, -1.674], [-0.844, -0.62, -2.121], [0.367, 0.47, -0.328], [-0.635, 1.476, 0.53], [-1.53, 0.373, 1.188], [-0.491, -0.809, 1.702], [0.362, -0.911, 0.335], [1.811, -1.227, 0.794], [2.764, -0.576, 0.699], [1.835, -2.494, 1.245], [1.271, 0.966, -0.443], [-1.054, 2.1, -0.113], [0.078, 1.955, 1.181], [-1.946, 0.752, 2.05], [-2.21, -0.026, 0.555], [-0.982, -1.681, 1.828], [0.098, -0.382, 2.519], [0.004, -1.623, -0.302], [2.784, -2.653, 1.48]],
 "displacements": [[0.047, -0.039, 0.037], [0.068, 0.025, 0.031], [-0.006, 0.029, -0.019], [0.037, -0.017, 0.08], [-0.042, -0.004, 0.068], [0.015, -0.019, 0.038], [-0.056, 0.09, 0.045], [-0.044, -0.015, -0.008], [0.023, -0.096, 0.097], [-0.041, -0.051, -0.032], [0.014, 0.026, 0.024], [-0.02, -0.009, 0.004], [0.013, 0.006, -0.034], [-0.072, 0.035, 0.014], [0.054, -0.024, 0.001], [0.051, 0.032, -0.035], [0.071, -0.071, 0.009], [0.016, -0.017, 0.058], [0.01, -0.028, -0.043], [0.026, -0.002, 0.054], [-0.003, 0.021, -0.024], [0.047, 0.014, -0.059]],
 "forces": [[-0.11, 0.056, -0.693], [-1.721, -0.682, -3.258], [1.957, -0.703, 5.277], [-2.549, -0.718, -3.123], [1.676, 2.096, 0.952], [-2.529, 0.081, 0.479], [2.759, -6.005, 1.459], [4.717, 0.415, 1.937], [0.401, 4.96, -4.031], [2.708, 2.96, 4.053], [-4.093, -2.707, -1.221], [3.094, 2.63, -0.032], [1.294, -0.571, 0.73], [2.001, 0.543, 0.195], [-2.122, 2.859, -2.505], [-0.323, 0.314, 0.617], [-1.526, 0.85, 1.741], [-2.11, -1.102, -2.052], [-1.379, -2.706, 1.12], [-0.155, -0.576, -0.073], [-0.925, -1.983, -1.401], [-1.068, -0.011, -0.171]],
 "work": [[0.016], [0.118], [0.066], [0.166], [0.007], [0.011], [0.315], [0.115], [0.429], [0.196], [0.078], [0.043], [0.006], [0.061], [0.093], [0.014], [0.077], [0.067], [-0.007], [0.003], [0.003], [0.02]]}

Sum of the work: 1.896 eV. Energy above the relaxed shape: 1.907 eV